Calculated conformers (gas phase, atoms numbered as in the SMILES, hydrogens last, ±0.4 kJ/mol)

C[C@@H](c1cc[nH]c1)[C@@H]1CS[C@@H]2CCNCC[C@H]2c2ncncc21

| conformer | shape | ΔE (kJ/mol) |
| --- | --- | --- |
| 1 | C1-C2-C3-C4 63°; C1-C2-C8-C9 -176° | 0.00 |
| 2 | C1-C2-C3-C4 32°; C1-C2-C8-C9 -59° | 1.11 |
| 3 | C1-C2-C3-C4 61°; C1-C2-C8-C9 -176° | 2.63 |
| 4 | C1-C2-C3-C4 -130°; C1-C2-C8-C9 -176° | 3.24 |
| 5 | C1-C2-C3-C4 63°; C1-C2-C8-C9 -177° | 10.20 |

C[C@@H](c1cc[nH]c1)[C@H]1CS[C@@H]2CCNCC[C@@H]2c2ncncc21

| conformer | shape | ΔE (kJ/mol) |
| --- | --- | --- |
| 1 | C1-C2-C3-C4 46°; C1-C2-C8-C9 161° | 0.00 |
| 2 | C1-C2-C3-C4 46°; C1-C2-C8-C9 162° | 4.72 |
| 3 | C1-C2-C3-C4 50°; C1-C2-C8-C9 56° | 6.14 |
| 4 | C1-C2-C3-C4 45°; C1-C2-C8-C9 53° | 8.15 |
| 5 | C1-C2-C3-C4 66°; C1-C2-C8-C9 53° | 9.91 |

C[C@@H](c1cc[nH]c1)c1ncc(Sc2ccnnc2CN)s1

| conformer | shape | ΔE (kJ/mol) |
| --- | --- | --- |
| 1 | C1-C2-C3-C4 49°; C1-C2-C8-N9 59°; C10-C11-S12-C13 109°; C11-S12-C13-C14 -21°; N17-C18-C19-N20 -119° | 0.00 |
| 2 | C1-C2-C3-C4 50°; C1-C2-C8-N9 53°; C10-C11-S12-C13 98°; C11-S12-C13-C14 -5°; N17-C18-C19-N20 99° | 0.27 |
| 3 | C1-C2-C3-C4 47°; C1-C2-C8-N9 57°; C10-C11-S12-C13 -121°; C11-S12-C13-C14 -121°; N17-C18-C19-N20 76° | 8.09 |
| 4 | C1-C2-C3-C4 46°; C1-C2-C8-N9 59°; C10-C11-S12-C13 131°; C11-S12-C13-C14 129°; N17-C18-C19-N20 113° | 10.85 |
| 5 | C1-C2-C3-C4 49°; C1-C2-C8-N9 52°; C10-C11-S12-C13 83°; C11-S12-C13-C14 69°; N17-C18-C19-N20 -95° | 14.75 |

C[C@@H](c1cc[nH]c1CN)[C@@H](/N=C\c1nnsn1)N(C)C

| conformer | shape | ΔE (kJ/mol) |
| --- | --- | --- |
| 1 | C1-C2-C3-C4 59°; N6-C7-C8-N9 48°; C7-C8-N9-H30 64°; C1-C2-C10-N11 58°; C2-C10-N11-C12 -118° | 0.00 |
| 2 | C1-C2-C3-C4 29°; N6-C7-C8-N9 -32°; C7-C8-N9-H30 171°; C1-C2-C10-N11 165°; C2-C10-N11-C12 -86° | 1.99 |
| 3 | C1-C2-C3-C4 -145°; N6-C7-C8-N9 -104°; C7-C8-N9-H30 -66°; C1-C2-C10-N11 56°; C2-C10-N11-C12 -121°; hydrogen bond N9-H···N17 2.29 Å | 9.10 |
| 4 | C1-C2-C3-C4 33°; N6-C7-C8-N9 -88°; C7-C8-N9-H30 -60°; C1-C2-C10-N11 -31°; C2-C10-N11-C12 -94° | 9.45 |
| 5 | C1-C2-C3-C4 66°; N6-C7-C8-N9 -107°; C7-C8-N9-H30 175°; C1-C2-C10-N11 57°; C2-C10-N11-C12 -175° | 15.79 |